**Calculated electron affinities of radicals (isolated molecules, 298.15 K, ±2 kJ/mol)**

radical: anion | electron affinity (kJ/mol)
C=CN(C)[CH]C(N)=O: C=CN(C)[CH-]C(N)=O | 139.9
[O]CCC(CO)C1CC1: [O-]CCC(CO)C1CC1 | 256.2
[O]CC(CCO)C1CC1: [O-]CC(CCO)C1CC1 | 263.4
C=CN(C)CC([NH])=O: C=CN(C)CC([NH-])=O | 299.8